Bond dissociation enthalpies (calculated, isolated molecules, 298.15 K, ±0.5 kcal/mol)

COC(=O)C(C)Cl:

bond: radicals formed | bond dissociation enthalpy (kcal/mol)
C-Cl: C[CH]C(=O)OC + [Cl] | 74.8
C-C: COC(=O)[CH]Cl + [CH3] | 83.1
C-C: CO[C]=O + C[CH]Cl | 87.5
C-O: [CH3] + CC(Cl)C([O])=O | 88.5
C-H: COC(=O)[C](C)Cl + [H] | 89.1
C-O: C[O] + CC(Cl)[C]=O | 99.4
C-H: [CH2]OC(=O)C(C)Cl + [H] | 99.7
C-H: [CH2]C(Cl)C(=O)OC + [H] | 101.7

COC(=O)COCCN:

C-O: [CH2]C(=O)OC + NCC[O] | 79.9
C-C: [CH2]OCC(=O)OC + [CH2]N | 81.7
C-N: [CH2]COCC(=O)OC + [NH2] | 87.5
C-H: COC(=O)[CH]OCCN + [H] | 88.2
C-C: CO[C]=O + [CH2]OCCN | 88.3
C-O: [CH3] + NCCOCC([O])=O | 88.7
C-O: COC(=O)C[O] + [CH2]CN | 89.0
C-H: COC(=O)COC[CH]N + [H] | 91.6
C-H: COC(=O)CO[CH]CN + [H] | 95.9
C-O: C[O] + NCCOC[C]=O | 99.4
C-H: [CH2]OC(=O)COCCN + [H] | 99.6
N-H: COC(=O)COCC[NH] + [H] | 100.5

C=Cc1ccc(CO)nc1C:

C-H: C=Cc1ccc([CH]O)nc1C + [H] | 78.3
C-O: [CH2]c1ccc(C=C)c(C)n1 + [OH] | 83.3
C-H: [CH2]c1nc(CO)ccc1C=C + [H] | 90.3
C-C: C=Cc1cc[c]nc1C + [CH2]O | 97.9
C-C: C=Cc1[c]nc(CO)cc1 + [CH3] | 99.5
C-H: C=[C]c1ccc(CO)nc1C + [H] | 102.0
O-H: C=Cc1ccc(C[O])nc1C + [H] | 106.5
C-H: [CH]=Cc1ccc(CO)nc1C + [H] | 111.0
C-H: C=Cc1[c]cc(CO)nc1C + [H] | 111.7
C-H: C=Cc1c[c]c(CO)nc1C + [H] | 113.4
C-C: [CH]=C + Cc1[c]ccc(CO)n1 | 115.8